Distorted molecules, calculated forces (kcal/mol/Å, ±0.2) and positions (Å). Atoms in the order of the SMILES, hydrogens last

C/C=C/N(C)CN

Energy above the relaxed shape: 36.1 kcal/mol

19
forces, positions
C -61.0 13.0 -82.3 1.862 -0.875 2.236
C -57.5 -55.8 -88.2 0.880 -0.030 1.459
C 21.6 -83.8 53.0 0.046 -0.520 0.406
N 39.1 35.7 81.6 -1.059 0.025 -0.297
C 11.4 -15.0 -30.0 -1.104 1.489 -0.068
C 79.5 -19.9 5.7 -1.255 -0.444 -1.617
N 4.1 36.8 -22.7 -0.160 -0.149 -2.539
H 2.8 -34.8 -1.5 1.756 -1.845 1.850
H -14.7 -1.9 88.6 1.619 -0.790 3.200
H 71.2 20.8 -7.3 2.785 -0.508 2.045
H 2.2 50.3 15.2 0.829 0.989 1.590
H 5.6 75.7 3.7 0.048 -1.762 0.275
H 10.6 -10.5 11.2 -1.307 1.790 0.948
H -15.0 -4.6 12.0 -0.188 1.985 -0.481
H -18.7 14.6 -20.3 -1.957 1.826 -0.592
H -45.0 21.2 -32.0 -2.181 -0.104 -1.898
H -9.8 -16.3 5.5 -1.251 -1.514 -1.581
H -31.2 12.6 -2.2 0.772 -0.490 -2.223
H 4.8 -38.1 10.1 -0.115 0.879 -2.765

CSCCCCC(=O)OO

Energy above the relaxed shape: 8.9 kcal/mol

22
forces, positions
C -16.9 -37.9 73.3 -2.709 -2.021 -1.037
S -25.0 -25.8 11.3 -1.187 -2.071 -0.020
C 37.8 13.3 -19.1 -0.232 -0.929 -0.925
C -48.9 7.8 1.9 1.223 -0.796 -0.347
C 15.7 50.8 -10.0 1.229 -0.486 1.137
C -8.6 2.6 -4.8 0.424 0.791 1.500
C 35.7 -16.9 24.5 0.911 2.007 0.744
O -20.8 -1.2 -6.5 2.062 2.418 0.780
O -14.3 -13.4 5.5 -0.034 2.587 0.020
O 18.8 23.9 -12.7 0.478 3.697 -0.656
H 31.8 24.6 -20.8 -3.482 -2.712 -0.517
H 5.8 -9.4 -38.0 -2.520 -2.367 -2.000
H -11.5 26.1 -7.7 -3.086 -1.039 -0.972
H -2.4 8.4 -0.3 -0.719 0.036 -0.926
H 0.2 2.2 3.9 -0.158 -1.260 -1.969
H 6.2 5.6 -3.2 1.720 -0.023 -0.912
H 15.1 -22.9 -7.5 1.723 -1.715 -0.491
H -6.6 -24.9 14.6 0.821 -1.266 1.715
H -6.9 -6.2 4.5 2.274 -0.289 1.418
H 4.7 -4.3 1.2 -0.645 0.677 1.288
H 2.6 -0.2 -8.4 0.511 1.004 2.576
H -12.7 -2.1 -1.7 1.431 3.683 -0.369

CC(=O)N/C=C\[C@H](O)P(C)C

Energy above the relaxed shape: 26.3 kcal/mol

25
forces, positions
C -0.3 -0.2 0.6 -3.102 2.245 0.543
C 0.0 -1.1 -7.5 -1.806 1.953 1.255
O 0.4 0.5 3.7 -1.653 2.157 2.444
N -21.9 -12.6 -113.0 -0.824 1.414 0.466
C -3.8 -0.1 -7.3 0.433 1.103 0.964
C 1.5 -0.3 0.6 1.421 0.519 0.273
C 0.9 -1.5 4.7 1.386 0.024 -1.132
O -1.9 1.6 -5.3 0.393 0.733 -1.885
P -0.6 -0.7 0.4 1.055 -1.812 -1.329
C 0.2 0.0 -0.9 -0.339 -2.049 -0.164
C -0.1 0.7 -0.1 2.434 -2.492 -0.328
H -0.3 0.2 0.7 -2.992 2.269 -0.539
H -0.1 0.2 0.0 -3.823 1.472 0.807
H -0.5 0.5 0.3 -3.486 3.197 0.895
H 27.6 11.9 124.5 -1.013 1.262 -0.820
H -0.3 0.5 0.7 0.566 1.389 1.997
H 0.0 0.0 -0.5 2.350 0.357 0.801
H -0.6 0.6 -0.8 2.372 0.188 -1.581
H -0.2 -0.2 -0.9 0.321 0.299 -2.741
H 0.0 0.0 0.3 -1.226 -1.551 -0.551
H 0.0 0.4 0.2 -0.114 -1.661 0.829
H 0.0 -0.2 0.0 -0.554 -3.115 -0.098
H 0.3 0.0 0.0 3.387 -2.244 -0.794
H -0.1 -0.3 -0.1 2.347 -3.577 -0.303
H -0.1 0.0 -0.2 2.423 -2.115 0.695

C[S@](=O)/C=C\c1cccc(N)c1

Energy above the relaxed shape: 26.6 kcal/mol

23
forces, positions
C -96.3 43.4 0.7 -0.291 -3.891 0.382
S -2.9 -26.4 -38.0 -0.178 -2.199 -0.294
O -12.1 3.7 34.6 0.446 -2.336 -1.681
C 32.6 -43.7 5.4 1.021 -1.699 0.852
C 32.0 58.8 18.4 1.220 -0.444 1.183
C 29.4 -77.3 88.8 0.575 0.807 0.608
C -25.5 41.2 -41.4 0.242 1.774 1.534
C 4.6 45.5 66.3 -0.488 2.861 0.990
C 46.3 -69.7 42.8 -0.866 2.979 -0.337
C -33.7 31.2 -78.9 -0.468 1.906 -1.135
N 93.5 -76.5 57.1 -0.782 2.067 -2.556
C -25.0 45.4 -43.7 0.222 0.795 -0.676
H 7.2 -0.9 -10.1 -0.668 -3.822 1.418
H 75.9 -35.6 -5.1 0.572 -4.395 0.296
H 6.7 4.2 6.1 -1.059 -4.388 -0.233
H -20.1 22.4 -4.5 1.709 -2.512 1.218
H -21.6 -5.1 -18.2 2.028 -0.241 1.943
H 3.0 -1.2 6.4 0.509 1.728 2.568
H 2.1 -36.6 -30.0 -0.691 3.746 1.712
H -25.6 41.3 -21.8 -1.374 3.799 -0.677
H -77.3 54.6 -15.9 -1.519 2.618 -2.716
H -1.9 2.3 -4.2 -0.846 1.173 -3.016
H 8.5 -21.2 -14.9 0.502 0.050 -1.360